Bonds broken and formed (computed, gas phase, 298.15 K, bond dissociation enthalpies in kcal/mol, from a machine-learned potential, ±0.5 kcal/mol)

C=Cc1ccc(C=O)nc1 + hydrogen peroxide, OO → water, O + C=C(O)c1ccc(C=O)nc1: ΔH -68.1 kcal/mol
  broken: H-C in C=Cc1ccc(C=O)nc1 101.9, O-O in hydrogen peroxide, OO 50.1
  formed: H-O in water, O 118.6, C-O in C=C(O)c1ccc(C=O)nc1 101.5